Vibrations (computed, isolated molecules, harmonic)

COC(=O)CC#Cc1ccc(C)cc1, C12H12O2

Vibrational wavenumbers, cm⁻¹: 12, 19, 23, 33, 68, 118, 148, 168, 175, 239, 284, 309, 337, 374, 410, 419, 477, 528, 534, 582, 656, 664, 718, 722, 817, 834, 853, 906, 957, 968, 987, 994, 1008, 1040, 1056, 1064, 1129, 1187, 1200, 1210, 1229, 1234, 1243, 1291, 1303, 1338, 1387, 1418, 1435, 1456, 1480, 1497, 1497, 1499, 1509, 1553, 1609, 1662, 1814, 2313, 3039, 3054, 3067, 3092, 3106, 3129, 3150, 3175, 3175, 3182, 3200, 3203
Zero-point energy: 5.676 eV
Entropy at 298.15 K (vibrations below 60 cm^-1 counted as 60): 506.2 J/(mol K)
Rotational constants (GHz): 2.910, 0.209, 0.196

COC(=O)CC#Cc1ccc(N)cc1, C11H11NO2

Vibrational wavenumbers, cm⁻¹: 12, 24, 34, 70, 118, 147, 169, 179, 240, 288, 289, 314, 359, 385, 413, 446, 479, 528, 531, 582, 610, 658, 678, 720, 732, 829, 837, 848, 906, 957, 958, 975, 994, 1034, 1057, 1089, 1144, 1187, 1196, 1210, 1229, 1234, 1293, 1310, 1311, 1354, 1388, 1457, 1463, 1480, 1497, 1509, 1557, 1621, 1656, 1674, 1815, 2311, 3052, 3066, 3089, 3149, 3175, 3176, 3180, 3201, 3204, 3570, 3674
Zero-point energy: 5.388 eV
Entropy at 298.15 K (vibrations below 60 cm^-1 counted as 60): 493.2 J/(mol K)
Rotational constants (GHz): 2.954, 0.208, 0.195

COCC#C[C@@H]1CO1, C6H8O2

Vibrational wavenumbers, cm⁻¹: 17, 71, 99, 148, 183, 237, 316, 386, 473, 510, 584, 741, 843, 900, 945, 1000, 1029, 1092, 1148, 1159, 1164, 1186, 1190, 1225, 1285, 1319, 1393, 1417, 1478, 1490, 1500, 1518, 1525, 2310, 3004, 3006, 3072, 3108, 3117, 3151, 3159, 3217
Zero-point energy: 3.516 eV
Entropy at 298.15 K (vibrations below 60 cm^-1 counted as 60): 390.6 J/(mol K)
Rotational constants (GHz): 6.056, 0.807, 0.750